**Torsional profiles (calculated, isolated molecules, the rest relaxed at each angle, atoms numbered as in the SMILES, hydrogens last, from a machine-learned potential, ±0.1 kcal/mol)**

CS(=O)(=O)c1cccc(CCl)c1:

| C8-C9-C10-Cl11 angle (degrees) | relative energy (kcal/mol) |
| --- | --- |
| 0 | 1.2 |
| 30 | 0.8 |
| 60 | 0.2 |
| 90 | 0.0 |
| 120 | 0.3 |
| 150 | 0.9 |
| 180 | 1.4 |
| 210 | 0.9 |
| 240 | 0.3 |
| 270 | 0.0 |
| 300 | 0.2 |
| 330 | 0.8 |

NC[C@@H]1CC(=O)NC1=O:

| N1-C2-C3-C4 angle (degrees) | relative energy (kcal/mol) |
| --- | --- |
| 0 | 5.8 |
| 30 | 3.2 |
| 60 | 0.0 |
| 90 | 5.6 |
| 120 | 9.7 |
| 150 | 6.4 |
| 180 | 1.4 |
| 210 | 2.4 |
| 240 | 4.9 |
| 270 | 3.3 |
| 300 | 1.5 |
| 330 | 4.1 |

O=C1CC[C@@H]1OC(F)(F)F:

| C5-O6-C7-F8 angle (degrees) | relative energy (kcal/mol) |
| --- | --- |
| 0 | 2.1 |
| 30 | 0.9 |
| 60 | 0.0 |
| 90 | 1.5 |
| 120 | 2.2 |
| 150 | 1.0 |
| 180 | 0.0 |
| 210 | 1.5 |
| 240 | 2.1 |
| 270 | 0.9 |
| 300 | 0.0 |
| 330 | 1.5 |